**Isomers, computed (isolated molecules, 298.15 K)**

**C7H11NO3 (±2 kJ/mol)**

{"isomer": "C=CO[C@@H](/C=C\\N)OC(C)=O", "delta_h_relative_to_the_lowest_isomer_listed_kj_per_mol": 163.4}
{"isomer": "C=CCC(=O)OC(=O)CCN", "delta_h_relative_to_the_lowest_isomer_listed_kj_per_mol": 101.6}
{"isomer": "O=[N+]([O-])/C=C/OCC1CCC1", "delta_h_relative_to_the_lowest_isomer_listed_kj_per_mol": 498.6}
{"isomer": "COC(=O)N1C[C@@H](C)CC1=O", "delta_h_relative_to_the_lowest_isomer_listed_kj_per_mol": 0.0}
{"isomer": "CO[C@@](O)(CC#N)C[C@@H]1CO1", "delta_h_relative_to_the_lowest_isomer_listed_kj_per_mol": 233.4}
{"isomer": "O=C(O)C/N=C/C=C/CCO", "delta_h_relative_to_the_lowest_isomer_listed_kj_per_mol": 139.3}
{"isomer": "O=C[C@@H]1CCCC[C@H]1[N+](=O)[O-]", "delta_h_relative_to_the_lowest_isomer_listed_kj_per_mol": 317.5}
{"isomer": "CC(=O)C[C@@H](C=O)CC(N)=O", "delta_h_relative_to_the_lowest_isomer_listed_kj_per_mol": 24.3}

**C13H18F2N2S (±3 kJ/mol)**

{"isomer": "CC(C)(C)C(F)(F)[C@@H]1CN[C@@H](S)C[C@@H]1C#CC#N", "delta_h_relative_to_the_lowest_isomer_listed_kj_per_mol": 77.7}
{"isomer": "C/C(=N\\c1ccsc1)[C@@H]1CCNCC[C@H]1C(F)F", "delta_h_relative_to_the_lowest_isomer_listed_kj_per_mol": 0.0}

**C11H20F2N2S (±1.1 kJ/mol)**

{"isomer": "CN[C@@H]1CS[C@H]2CC[C@@H](C(F)F)[C@H](CN)[C@@H]21", "delta_h_relative_to_the_lowest_isomer_listed_kj_per_mol": 8.7}
{"isomer": "CN[C@@H]1CS[C@@H]2CC[C@H](C(F)F)[C@H](CN)[C@H]12", "delta_h_relative_to_the_lowest_isomer_listed_kj_per_mol": 14.7}
{"isomer": "CN[C@@H]1CS[C@H]2CC[C@@H](C(F)F)[C@@H](CN)[C@H]21", "delta_h_relative_to_the_lowest_isomer_listed_kj_per_mol": 9.3}
{"isomer": "CN[C@@H]1CS[C@@H]2CC[C@H](C(F)F)[C@H](CN)[C@@H]12", "delta_h_relative_to_the_lowest_isomer_listed_kj_per_mol": 0.0}

**C9H14N2O2 (±1 kJ/mol)**

{"isomer": "CC(=O)N1C[C@@](O)(C(C)C)[C@@H]1C#N", "delta_h_relative_to_the_lowest_isomer_listed_kj_per_mol": 0.0}
{"isomer": "CC(=O)N1C[C@@](O)(C(C)C)[C@H]1C#N", "delta_h_relative_to_the_lowest_isomer_listed_kj_per_mol": 3.7}

**C4H6BClO2 (±1.5 kJ/mol)**

{"isomer": "OB(O)C=C=CCCl", "delta_h_relative_to_the_lowest_isomer_listed_kj_per_mol": 36.7}
{"isomer": "C#CC[C@@H](Cl)B(O)O", "delta_h_relative_to_the_lowest_isomer_listed_kj_per_mol": 61.2}
{"isomer": "C#C[C@@H](Cl)CB(O)O", "delta_h_relative_to_the_lowest_isomer_listed_kj_per_mol": 65.5}
{"isomer": "OB(O)C1=C[C@@H]1CCl", "delta_h_relative_to_the_lowest_isomer_listed_kj_per_mol": 107.0}
{"isomer": "C=C(/C=C/Cl)B(O)O", "delta_h_relative_to_the_lowest_isomer_listed_kj_per_mol": 0.0}

**C13H25ClN2O (±3 kJ/mol)**

{"isomer": "CN([C@@H]1CC[C@@]2(O)CCN[C@@H]2[C@H]1Cl)C(C)(C)C", "delta_h_relative_to_the_lowest_isomer_listed_kj_per_mol": 0.0}
{"isomer": "CC(C)[C@@H]1CNC[C@@H]([C@@H](O)C2CC2)[C@@H]1NCCl", "delta_h_relative_to_the_lowest_isomer_listed_kj_per_mol": 84.5}
{"isomer": "CC(C)[C@@H]1CC[C@@]2(Cl)C[C@H](NO)C[C@@]2(CN)C1", "delta_h_relative_to_the_lowest_isomer_listed_kj_per_mol": 62.3}

**C7H12OS2 (±0.8 kJ/mol)**

{"isomer": "C1C[C@@H]2SCOC[C@@H]2CS1", "delta_h_relative_to_the_lowest_isomer_listed_kj_per_mol": 2.5}
{"isomer": "C1C[C@@H]2SCOC[C@H]2CS1", "delta_h_relative_to_the_lowest_isomer_listed_kj_per_mol": 0.0}

**C9H8N2O4 (±1 kJ/mol)**

{"isomer": "O=C1OC[C@@H](c2ccncc2)[C@H]1[N+](=O)[O-]", "delta_h_relative_to_the_lowest_isomer_listed_kj_per_mol": 4.8}
{"isomer": "O=C1OC[C@@H](c2ccncc2)[C@@H]1[N+](=O)[O-]", "delta_h_relative_to_the_lowest_isomer_listed_kj_per_mol": 0.0}